Bonds broken and formed (computed, gas phase, 298.15 K, bond dissociation enthalpies in kcal/mol, machine-learned potential, ±0.5 kcal/mol)

COCC(C)CN + chlorine (ClCl) -> hydrogen chloride (Cl) + COCC(CN)CCl
Broken: H-C in COCC(C)CN 101.5, Cl-Cl in chlorine (ClCl) 57.8
Formed: H-Cl in hydrogen chloride (Cl) 103.0, C-Cl in COCC(CN)CCl 85.8
ΔH = 159.3 - 188.8 = -29.5 kcal/mol

BrCc1ccccc1 + chloromethane (CCl) -> methane (C) + Clc1cccc(CBr)c1
Broken: H-C in BrCc1ccccc1 112.9, C-Cl in chloromethane (CCl) 83.6
Formed: H-C in methane (C) 104.7, C-Cl in Clc1cccc(CBr)c1 96.8
ΔH = 196.5 - 201.5 = -5.0 kcal/mol